Enthalpies of isomers, calculated (isolated molecules, 298.15 K)

C10H19NO (±0.9 kJ/mol):

| isomer | ΔH relative to the lowest isomer listed (kJ/mol) |
| --- | --- |
| CC(C)(C)C/C=C/C(=O)CCN | 0 |
| CC(C)(C)C/C=C\C(=O)CCN | 8 |

C5H9ClNP (±1.5 kJ/mol):

| isomer | ΔH relative to the lowest isomer listed (kJ/mol) |
| --- | --- |
| CP(C)C[C@H](Cl)C#N | 0 |
| CP(C)/N=C/C=C\Cl | 36 |
| CP(C)/C=C/C=N/Cl | 130 |

C9H14ClNO (±0.9 kJ/mol):

| isomer | ΔH relative to the lowest isomer listed (kJ/mol) |
| --- | --- |
| NC(=O)[C@H]1[C@H]2CCC[C@H]2C[C@H]1Cl | 0 |
| NC(=O)[C@H]1[C@@H]2CCC[C@H]2C[C@@H]1Cl | 21 |
| NC(=O)[C@H]1[C@H]2CCC[C@@H]2C[C@@H]1Cl | 24 |
| NC(=O)[C@H]1[C@@H]2CCC[C@H]2C[C@H]1Cl | 34 |

C10H10N2O5 (±1.1 kJ/mol):

| isomer | ΔH relative to the lowest isomer listed (kJ/mol) |
| --- | --- |
| COc1ccc(/C=N/OC(=O)C[N+](=O)[O-])cc1 | 0 |
| COc1ccc(/C=N\OC(=O)C[N+](=O)[O-])cc1 | 9 |

C8H12O2 (±0.8 kJ/mol):

| isomer | ΔH relative to the lowest isomer listed (kJ/mol) |
| --- | --- |
| O=C[C@H](/C=C\O)C1CCC1 | 0 |
| O=C[C@H](/C=C/O)C1CCC1 | 10 |

C5H14N2 (±1.4 kJ/mol):

| isomer | ΔH relative to the lowest isomer listed (kJ/mol) |
| --- | --- |
| CC(C)(N)CCN | 0 |
| CC(C)(CN)CN | 8 |
| C[C@H](N)CCCN | 15 |

C12H11NO (±1 kJ/mol):

| isomer | ΔH relative to the lowest isomer listed (kJ/mol) |
| --- | --- |
| Nc1cccc(/C=C/c2ccco2)c1 | 0 |
| Nc1cccc(/C=C\c2ccco2)c1 | 16 |

C7H11FS (±1.7 kJ/mol):

| isomer | ΔH relative to the lowest isomer listed (kJ/mol) |
| --- | --- |
| CSC1=CCC[C@H]1CF | 0 |
| C=C[C@H](CF)S/C=C\C | 80 |
| C=C[C@H](F)S/C=C\CC | 80 |